# Conformers (calculated, gas phase, atoms numbered as in the SMILES, hydrogens last, machine-learned potential, ±0.4 kJ/mol)

## Cc1cccc(C(=O)NCC(F)(F)F)c1

conformer: shape, ΔE (kJ/mol)
1: C5-C6-C7-O8 154°; C6-C7-N9-C10 179°; C7-N9-C10-C11 -116°; N9-C10-C11-F12 -59°, 0.0
2: C5-C6-C7-O8 -156°; C6-C7-N9-C10 175°; C7-N9-C10-C11 -101°; N9-C10-C11-F12 -179°, 0.2
3: C5-C6-C7-O8 -23°; C6-C7-N9-C10 -176°; C7-N9-C10-C11 102°; N9-C10-C11-F12 60°, 1.0
4: C5-C6-C7-O8 134°; C6-C7-N9-C10 -28°; C7-N9-C10-C11 136°; N9-C10-C11-F12 -63°, 18.3

## C[C@@]1(CO)[C@@H](B(O)O)[C@@]1(O)[N+](=O)[O-]

1: C1-C2-C3-O4 -66°; C2-C3-O4-H19 -78°; C2-C5-B6-O7 64°; C5-B6-O7-H21 5°; C5-B6-O8-H22 179°; hydrogen bond O7-H···O12 1.83 Å; hydrogen bond O10-H···O13 1.94 Å, 0.0
2: C1-C2-C3-O4 62°; C2-C3-O4-H19 60°; C2-C5-B6-O7 -33°; C5-B6-O7-H21 -177°; C5-B6-O8-H22 -9°, 6.8
3: C1-C2-C3-O4 -67°; C2-C3-O4-H19 -73°; C2-C5-B6-O7 -36°; C5-B6-O7-H21 -179°; C5-B6-O8-H22 179°; hydrogen bond O10-H···O12 1.93 Å, 10.7
4: C1-C2-C3-O4 69°; C2-C3-O4-H19 88°; C2-C5-B6-O7 -74°; C5-B6-O7-H21 6°; C5-B6-O8-H22 -1°; hydrogen bond O8-H···O12 1.99 Å, 28.4
5: C1-C2-C3-O4 139°; C2-C3-O4-H19 165°; C2-C5-B6-O7 93°; C5-B6-O7-H21 2°; C5-B6-O8-H22 0°; hydrogen bond O7-H···O12 1.87 Å, 30.4

## CC#CCC(=O)OCc1ccncc1

1: C3-C4-C5-O6 9°; C4-C5-O7-C8 -177°; C5-O7-C8-C9 86°; O7-C8-C9-C10 84°, 0.0
2: C3-C4-C5-O6 -1°; C4-C5-O7-C8 -178°; C5-O7-C8-C9 84°; O7-C8-C9-C10 82°, 0.1
3: C3-C4-C5-O6 122°; C4-C5-O7-C8 177°; C5-O7-C8-C9 -81°; O7-C8-C9-C10 101°, 0.2
4: C3-C4-C5-O6 -135°; C4-C5-O7-C8 179°; C5-O7-C8-C9 178°; O7-C8-C9-C10 170°, 0.5
5: C3-C4-C5-O6 123°; C4-C5-O7-C8 178°; C5-O7-C8-C9 -172°; O7-C8-C9-C10 -158°, 0.5

## C=C/C=C\C=C/c1ccc(C#N)cc1

1: C1-C2-C3-C4 179°; C3-C4-C5-C6 173°; C5-C6-C7-C8 144°, 0.0
2: C1-C2-C3-C4 -174°; C3-C4-C5-C6 50°; C5-C6-C7-C8 34°, 11.2
3: C1-C2-C3-C4 175°; C3-C4-C5-C6 -51°; C5-C6-C7-C8 145°, 11.3

## C=C/C=C\C=C\c1ccc(C#N)cc1

1: C1-C2-C3-C4 180°; C3-C4-C5-C6 180°; C5-C6-C7-C8 0°, 0.0
2: C1-C2-C3-C4 -41°; C3-C4-C5-C6 174°; C5-C6-C7-C8 -1°, 12.0
3: C1-C2-C3-C4 -175°; C3-C4-C5-C6 39°; C5-C6-C7-C8 -165°, 14.2

## C=C(/C=C/SC)C(=O)O

1: C1-C2-C3-C4 -180°; C3-C4-S5-C6 179°; C1-C2-C7-O8 179°; C2-C7-O9-H17 180°, 0.0
2: C1-C2-C3-C4 -29°; C3-C4-S5-C6 151°; C1-C2-C7-O8 -173°; C2-C7-O9-H17 -179°, 4.4
3: C1-C2-C3-C4 34°; C3-C4-S5-C6 -151°; C1-C2-C7-O8 -6°; C2-C7-O9-H17 -180°, 6.2
4: C1-C2-C3-C4 -174°; C3-C4-S5-C6 158°; C1-C2-C7-O8 17°; C2-C7-O9-H17 179°, 7.3